Computed deprotonation enthalpies (gas phase, 298.15 K, ±0.5 kcal/mol):

**Nc1cnccc1S**

| ion formed | atom | deprotonation enthalpy (kcal/mol) |
| --- | --- | --- |
| Nc1cnccc1[S-] | S | 329.3 |
| [NH-]c1cnccc1S | N | 351.8 |

**CC(=O)NC1C=CC(CCl)C=C1**

| ion formed | atom | deprotonation enthalpy (kcal/mol) |
| --- | --- | --- |
| CC(=O)[N-]C1C=CC(CCl)C=C1 | N | 352.7 |
| [CH2-]C(=O)NC1C=CC(CCl)C=C1 | C | 370.4 |

**COCC(=O)N=[N+]=[N-]**

| ion formed | atom | deprotonation enthalpy (kcal/mol) |
| --- | --- | --- |
| CO[CH-]C(=O)N=[N+]=[N-] | C | 354.8 |

**CS(=O)(=O)c1nc2ccc(C=O)cc2[nH]1**

| ion formed | atom | deprotonation enthalpy (kcal/mol) |
| --- | --- | --- |
| CS(=O)(=O)c1nc2ccc(C=O)cc2[n-]1 | N | 318.9 |
| [CH2-]S(=O)(=O)c1nc2ccc(C=O)cc2[nH]1 | C | 348.1 |

**O=C(CC(F)F)NC1CCCNC1**

| ion formed | atom | deprotonation enthalpy (kcal/mol) |
| --- | --- | --- |
| O=C(CC(F)F)[N-]C1CCCNC1 | N | 347.7 |
| O=C([CH-]C(F)F)NC1CCCNC1 | C | 358.0 |
| O=C(CC(F)F)NC1CCC[N-]C1 | N | 379.1 |

**Oc1cccc2ccc(Br)cc12**

| ion formed | atom | deprotonation enthalpy (kcal/mol) |
| --- | --- | --- |
| [O-]c1cccc2ccc(Br)cc12 | O | 337.2 |

**CC(=O)NN1CCC(C(=O)O)C1**

| ion formed | atom | deprotonation enthalpy (kcal/mol) |
| --- | --- | --- |
| CC(=O)NN1CCC(C(=O)[O-])C1 | O | 329.1 |
| CC(=O)[N-]N1CCC(C(=O)O)C1 | N | 345.4 |
| CC(=O)NN1CC[C-](C(=O)O)C1 | C | 357.7 |
| [CH2-]C(=O)NN1CCC(C(=O)O)C1 | C | 368.7 |

**CSC(NC(=O)c1ccccc1)C(C)(C)C**

| ion formed | atom | deprotonation enthalpy (kcal/mol) |
| --- | --- | --- |
| CSC([N-]C(=O)c1ccccc1)C(C)(C)C | N | 345.0 |

**O=C(O)CO**

| ion formed | atom | deprotonation enthalpy (kcal/mol) |
| --- | --- | --- |
| O=C([O-])CO | O | 334.6 |
| O=C(O)[CH-]O | C | 368.9 |